# Proton affinities of CC(=O)NCC(=O)OC(=O)CC(N)=O (calculated, isolated molecules, 298.15 K, from a machine-learned potential, ±0.6 kcal/mol)

{"ion_formed": "CC(=O)NCC(=O)OC(=O)CC(N)=[OH+]", "atom": "O", "proton_affinity_kcal_per_mol": 222.2}
{"ion_formed": "CC(=[OH+])NCC(=O)OC(=O)CC(N)=O", "atom": "O", "proton_affinity_kcal_per_mol": 221.6}